Calculated electron affinities of radicals (isolated molecules, 298.15 K, from a machine-learned potential, ±0.5 kcal/mol)

radical: anion | electron affinity (kcal/mol)
- CC(C)(C)c1cc2ccc(C[NH])cc2o1: CC(C)(C)c1cc2ccc(C[NH-])cc2o1 | 23.6
- [CH2]C(=O)NCC(N)CBr: [CH2-]C(=O)NCC(N)CBr | 41.8
- O=CC1CC[C](C2CC2)C1=O: O=CC1CC[C-](C2CC2)C1=O | 43.5
- CC(=O)NCC([NH])CBr: CC(=O)NCC([NH-])CBr | 47.5
- [CH2]C(=O)c1cccc(OCC)c1: [CH2-]C(=O)c1cccc(OCC)c1 | 48.1
- [CH2]S(=O)(=O)c1cocc1C=O: [CH2-]S(=O)(=O)c1cocc1C=O | 63.4
- O=C[C]1CCC(C2CC2)C1=O: O=C[C-]1CCC(C2CC2)C1=O | 64.5
- [CH2]S(=O)(=O)c1cnccc1C(F)(F)F: [CH2-]S(=O)(=O)c1cnccc1C(F)(F)F | 65.0
- CC(=O)[N]CC(N)CBr: CC(=O)[N-]CC(N)CBr | 69.6